Computed electron affinities of radicals (gas phase, 298.15 K, from a machine-learned potential, ±0.02 eV):

| radical | anion | electron affinity (eV) |
| --- | --- | --- |
| CC(=O)[CH]C(C)CCl | CC(=O)[CH-]C(C)CCl | 2.146 |
| [CH2]C(=O)CC(C)CCl | [CH2-]C(=O)CC(C)CCl | 2.176 |